Conformers, calculated (isolated molecules, atoms numbered as in the SMILES, hydrogens last, from a machine-learned potential, ±0.004 eV):

CC[C@@H](C#N)Cc1ccc([N+](=O)[O-])cc1

| conformer | shape | energy above the lowest (eV) |
| --- | --- | --- |
| 1 | C1-C2-C3-C4 60°; C2-C3-C6-C7 175°; C3-C6-C7-C8 91°; C9-C10-N11-O12 -178° | 0.000 |
| 2 | C1-C2-C3-C4 62°; C2-C3-C6-C7 -58°; C3-C6-C7-C8 -82°; C9-C10-N11-O12 -1° | 0.005 |
| 3 | C1-C2-C3-C4 61°; C2-C3-C6-C7 65°; C3-C6-C7-C8 74°; C9-C10-N11-O12 0° | 0.014 |
| 4 | C1-C2-C3-C4 -61°; C2-C3-C6-C7 61°; C3-C6-C7-C8 72°; C9-C10-N11-O12 180° | 0.030 |
| 5 | C1-C2-C3-C4 171°; C2-C3-C6-C7 -59°; C3-C6-C7-C8 100°; C9-C10-N11-O12 -2° | 0.032 |

CC[C@@H](C#N)OC

| conformer | shape | energy above the lowest (eV) |
| --- | --- | --- |
| 1 | C1-C2-C3-C4 61°; C2-C3-O6-C7 173° | 0.000 |
| 2 | C1-C2-C3-C4 175°; C2-C3-O6-C7 173° | 0.003 |
| 3 | C1-C2-C3-C4 -180°; C2-C3-O6-C7 -63° | 0.060 |
| 4 | C1-C2-C3-C4 65°; C2-C3-O6-C7 -65° | 0.065 |
| 5 | C1-C2-C3-C4 -65°; C2-C3-O6-C7 70° | 0.107 |

16
CC[C@@H](C#N)OC conformer 1, 0.000 eV
C -0.2423 -0.9436 -2.1159
C -0.6880 -0.9070 -0.6623
C 0.1408 0.0521 0.1761
C 0.0267 1.4375 -0.3421
N -0.0636 2.5188 -0.7423
O -0.3012 -0.0202 1.5052
C 0.5089 0.7238 2.3985
H -0.3576 0.0306 -2.5887
H 0.8040 -1.2379 -2.1993
H -0.8360 -1.6608 -2.6779
H -1.7336 -0.6109 -0.5829
H -0.5896 -1.8884 -0.1999
H 1.2017 -0.2226 0.1116
H 0.4955 1.7875 2.1515
H 1.5406 0.3626 2.3786
H 0.0936 0.5783 3.3899

16
CC[C@@H](C#N)OC conformer 2, 0.003 eV
C -0.9605 1.6597 0.9991
C 0.2485 1.3799 0.1217
C 0.1836 -0.0044 -0.5033
C 1.3086 -0.1998 -1.4485
N 2.1900 -0.3587 -2.1800
O 0.2240 -0.9621 0.5213
C 0.0083 -2.2816 0.0542
H -1.0264 0.9384 1.8099
H -1.8822 1.6059 0.4190
H -0.8951 2.6567 1.4302
H 0.3177 2.1110 -0.6844
H 1.1715 1.4430 0.6981
H -0.7437 -0.1094 -1.0814
H 0.0300 -2.9279 0.9251
H 0.7906 -2.5864 -0.6439
H -0.9648 -2.3644 -0.4371

16
CC[C@@H](C#N)OC conformer 3, 0.060 eV
C 0.9967 -1.6623 0.2693
C -0.2663 -0.8859 0.6035
C -0.7603 -0.0770 -0.5951
C -1.9894 0.6662 -0.2306
N -2.9337 1.2551 0.0832
O 0.2008 0.7878 -1.1512
C 0.6528 1.8067 -0.2749
H 1.8047 -0.9914 -0.0159
H 1.3237 -2.2477 1.1260
H 0.8253 -2.3457 -0.5621
H -0.1029 -0.2210 1.4520
H -1.0715 -1.5626 0.8928
H -1.0198 -0.7611 -1.4034
H 1.2227 1.3968 0.5609
H 1.2997 2.4468 -0.8655
H -0.1825 2.3955 0.1109

16
CC[C@@H](C#N)OC conformer 4, 0.065 eV
C -1.9791 -0.8194 0.4367
C -0.7235 0.0153 0.6414
C 0.4929 -0.6182 -0.0305
C 0.3180 -0.6263 -1.5033
N 0.1699 -0.5947 -2.6497
O 1.7223 -0.0347 0.3242
C 1.8771 1.3161 -0.0803
H -2.2122 -0.9255 -0.6222
H -1.8581 -1.8171 0.8585
H -2.8333 -0.3520 0.9213
H -0.8768 1.0215 0.2520
H -0.4835 0.1014 1.7015
H 0.5709 -1.6578 0.2897
H 1.1965 1.9785 0.4562
H 1.7191 1.4265 -1.1555
H 2.8997 1.5865 0.1602

CC[C@@H](C#N)[N+](=O)[O-]

| conformer | shape | energy above the lowest (eV) |
| --- | --- | --- |
| 1 | C1-C2-C3-C4 -61°; C2-C3-N6-O7 67° | 0.000 |
| 2 | C1-C2-C3-C4 -179°; C2-C3-N6-O7 115° | 0.009 |
| 3 | C1-C2-C3-C4 62°; C2-C3-N6-O7 88° | 0.014 |

14
CC[C@@H](C#N)[N+](=O)[O-] conformer 1, 0.000 eV
C 0.5210 -0.7300 -1.2940
C 1.0023 -0.0914 -0.0013
C -0.1183 0.5918 0.7839
C -0.7452 1.6765 0.0325
N -1.1590 2.5672 -0.5756
N -1.1529 -0.4483 1.1551
O -0.7711 -1.2881 1.9523
O -2.2457 -0.3991 0.6265
H 0.0746 0.0094 -1.9571
H -0.2189 -1.5062 -1.1017
H 1.3584 -1.1904 -1.8127
H 1.7538 0.6712 -0.2033
H 1.4483 -0.8310 0.6609
H 0.2527 0.9685 1.7344

14
CC[C@@H](C#N)[N+](=O)[O-] conformer 2, 0.009 eV
C -1.4832 0.7723 0.4450
C -0.6132 0.1692 -0.6459
C 0.4962 -0.7083 -0.0738
C 1.3432 -1.2725 -1.1225
N 1.9694 -1.7351 -1.9758
N 1.3581 0.1272 0.8490
O 1.3489 -0.1770 2.0288
O 1.9561 1.0600 0.3469
H -1.9316 -0.0025 1.0658
H -2.2852 1.3570 0.0009
H -0.9084 1.4338 1.0917
H -1.2023 -0.4642 -1.3085
H -0.1503 0.9431 -1.2559
H 0.1022 -1.5029 0.5543

14
CC[C@@H](C#N)[N+](=O)[O-] conformer 3, 0.014 eV
C -0.3072 -0.7167 1.6480
C 0.5528 -0.0258 0.6019
C -0.1129 -0.0470 -0.7745
C -1.3900 0.6625 -0.7831
N -2.4252 1.1723 -0.7323
N 0.8355 0.5886 -1.7621
O 1.6400 -0.1678 -2.2792
O 0.7689 1.7924 -1.9191
H -1.2657 -0.2141 1.7653
H 0.1998 -0.7076 2.6098
H -0.4961 -1.7549 1.3770
H 1.5142 -0.5278 0.4985
H 0.7381 1.0129 0.8739
H -0.2522 -1.0670 -1.1242

CC[C@@H](C#N)c1ccc(C#N)cc1

| conformer | shape | energy above the lowest (eV) |
| --- | --- | --- |
| 1 | C1-C2-C3-C4 59°; C2-C3-C6-C7 81° | 0.000 |
| 2 | C1-C2-C3-C4 175°; C2-C3-C6-C7 100° | 0.019 |

CC[C@@H](C#N)c1cccs1

| conformer | shape | energy above the lowest (eV) |
| --- | --- | --- |
| 1 | C1-C2-C3-C4 -62°; C2-C3-C6-C7 -117° | 0.000 |
| 2 | C1-C2-C3-C4 61°; C2-C3-C6-C7 118° | 0.039 |
| 3 | C1-C2-C3-C4 -63°; C2-C3-C6-C7 74° | 0.053 |

19
CC[C@@H](C#N)c1cccs1 conformer 1, 0.000 eV
C 0.2029 -2.0848 -0.7432
C 1.4178 -1.1969 -0.5344
C 1.0963 0.3071 -0.6429
C 0.6138 0.6245 -1.9916
N 0.2236 0.8522 -3.0558
C 0.0863 0.7644 0.3765
C -1.1607 1.2835 0.1769
C -1.8359 1.5773 1.3953
C -1.0864 1.2746 2.4928
S 0.4402 0.6304 2.0558
H -0.5686 -1.8732 -0.0039
H -0.2249 -1.9326 -1.7337
H 0.4805 -3.1333 -0.6541
H 2.1921 -1.4329 -1.2648
H 1.8450 -1.3651 0.4552
H 2.0243 0.8666 -0.5040
H -1.5754 1.4498 -0.8061
H -2.8287 1.9946 1.4503
H -1.3421 1.3938 3.5317

19
CC[C@@H](C#N)c1cccs1 conformer 2, 0.039 eV
C -1.6766 1.0019 2.2279
C -0.5725 0.9563 1.1845
C -0.6866 -0.2598 0.2502
C -1.9623 -0.2165 -0.4817
N -2.9710 -0.1527 -1.0437
C 0.4772 -0.3832 -0.6931
C 1.3698 -1.4153 -0.7664
C 2.3775 -1.2053 -1.7480
C 2.2245 -0.0163 -2.3990
S 0.8635 0.8511 -1.8274
H -2.6591 1.0441 1.7595
H -1.5675 1.8798 2.8616
H -1.6446 0.1198 2.8680
H -0.5828 1.8629 0.5775
H 0.4071 0.9018 1.6603
H -0.7027 -1.1671 0.8590
H 1.3011 -2.2948 -0.1433
H 3.1722 -1.9028 -1.9606
H 2.8330 0.3963 -3.1854

19
CC[C@@H](C#N)c1cccs1 conformer 3, 0.053 eV
C 1.6254 -0.6885 1.3814
C 0.6962 -1.5915 0.5886
C -0.7115 -0.9959 0.3798
C -1.3766 -0.8254 1.6770
N -1.8658 -0.6997 2.7172
C -0.6863 0.2900 -0.4050
C -0.4701 0.4050 -1.7513
C -0.4334 1.7556 -2.1894
C -0.6235 2.6369 -1.1635
S -0.8485 1.8337 0.3291
H 1.2076 -0.4625 2.3625
H 1.7981 0.2524 0.8609
H 2.5874 -1.1749 1.5300
H 1.1099 -1.7856 -0.4012
H 0.5838 -2.5530 1.0909
H -1.3071 -1.7174 -0.1829
H -0.3464 -0.4478 -2.4034
H -0.2831 2.0570 -3.2142
H -0.6563 3.7117 -1.2064

CC[C@@H]([SiH3])C#N

| conformer | shape | energy above the lowest (eV) |
| --- | --- | --- |
| 1 | C1-C2-C3-Si4 175° | 0.000 |
| 2 | C1-C2-C3-Si4 -65° | 0.029 |
| 3 | C1-C2-C3-Si4 64° | 0.043 |

15
CC[C@@H]([SiH3])C#N conformer 1, 0.000 eV
C -2.0033 -0.2914 -0.5189
C -0.6987 0.4811 -0.3956
C 0.4756 -0.3984 0.0725
Si 2.1082 0.5608 0.0829
C 0.2217 -0.9508 1.3975
N 0.0222 -1.3504 2.4658
H -2.8114 0.3643 -0.8380
H -1.9097 -1.0941 -1.2504
H -2.2833 -0.7346 0.4360
H -0.4294 0.9175 -1.3589
H -0.8188 1.3090 0.3053
H 0.5940 -1.2408 -0.6154
H 2.3377 1.0499 -1.2898
H 1.9850 1.7001 1.0083
H 3.2103 -0.3222 0.4987

15
CC[C@@H]([SiH3])C#N conformer 2, 0.029 eV
C 0.8458 -0.5238 1.4362
C 0.2800 0.7670 0.8633
C -0.6735 0.5509 -0.3299
Si 0.1669 -0.1783 -1.8665
C -1.8109 -0.2816 0.0434
N -2.6891 -0.9766 0.3373
H 1.4604 -1.0532 0.7088
H 0.0450 -1.1937 1.7477
H 1.4660 -0.3135 2.3053
H 1.0899 1.4172 0.5292
H -0.2593 1.3063 1.6429
H -1.0739 1.5192 -0.6429
H -0.7934 -0.1734 -2.9824
H 1.3201 0.6860 -2.1835
H 0.6261 -1.5525 -1.6087

15
CC[C@@H]([SiH3])C#N conformer 3, 0.043 eV
C -1.3165 1.2141 -0.5652
C -0.1758 1.0143 0.4207
C 0.1454 -0.4744 0.6593
Si 0.7635 -1.3853 -0.8881
C 1.1502 -0.6192 1.7059
N 1.9741 -0.7216 2.5129
H -2.2165 0.6976 -0.2310
H -1.0662 0.8397 -1.5570
H -1.5547 2.2713 -0.6625
H -0.4294 1.4715 1.3775
H 0.7243 1.5166 0.0638
H -0.7576 -0.9879 1.0023
H 1.2622 -2.7127 -0.4946
H -0.3455 -1.5376 -1.8467
H 1.8423 -0.5865 -1.4974